Computed bonds broken and formed (isolated molecules, 298.15 K, bond dissociation enthalpies in kJ/mol, ±2 kJ/mol):

O=C(CCO)c1ccccc1 + hydrogen ([H][H]) → benzene (c1ccccc1) + O=CCCO; broken C-C in O=C(CCO)c1ccccc1 414.8, H-H in hydrogen ([H][H]) 435.4; formed C-H in benzene (c1ccccc1) 471.0, C-H in O=CCCO 376.6; ΔH 850.2 - 847.6 = 2.6 kJ/mol

methylsulfinylacetylene (C#CS(C)=O) + chloromethane (CCl) → dimethyl sulfoxide (CS(C)=O) + chloroacetylene (C#CCl); broken S-C in methylsulfinylacetylene (C#CS(C)=O) 334.6, C-Cl in chloromethane (CCl) 349.7; formed S-C in dimethyl sulfoxide (CS(C)=O) 227.0, C-Cl in chloroacetylene (C#CCl) 458.6; ΔH 684.3 - 685.6 = -1.3 kJ/mol